**Molecules in contact (computed, gas phase, best geometry found, against the relaxed molecules far apart, machine-learned potential, ±0.4 kJ/mol)**

pair: binding energy (kJ/mol)
C=C=C with CS: 12.2

13
C=C=C and CS, binding energy 12.2 kJ/mol
C -0.307 -1.847 0.929
C -0.191 -0.649 1.437
C -0.075 0.558 1.925
H 0.497 -2.288 0.356
H -1.206 -2.429 1.076
H -0.390 1.415 1.344
H 0.335 0.720 2.912
C 0.691 0.792 -1.815
S -1.028 1.330 -1.645
H 1.151 0.652 -0.841
H 1.209 1.589 -2.342
H 0.760 -0.120 -2.401
H -1.446 0.276 -0.936